**Reaction enthalpies from bond strengths, computed (gas phase, 298.15 K, bond dissociation enthalpies in kJ/mol, from a machine-learned potential, ±2 kJ/mol)**

CC(=O)CC(C)O + ClCl -> CC(=O)CC(C)(O)Cl + Cl; broken C-H in CC(=O)CC(C)O 391.3, Cl-Cl in ClCl 242.0; formed C-Cl in CC(=O)CC(C)(O)Cl 349.8, H-Cl in Cl 431.1; ΔH 633.3 - 780.9 = -147.6 kJ/mol

CC(=O)CC(O)B(O)O + Br -> CC(=O)CC(Br)B(O)O + O; broken C-O in CC(=O)CC(O)B(O)O 379.1, Br-H in Br 364.7; formed C-Br in CC(=O)CC(Br)B(O)O 268.2, O-H in O 496.4; ΔH 743.8 - 764.6 = -20.8 kJ/mol